## Geometry, calculated (gas phase, Å, at the energy minimum)

### CS(=O)(=O)/C=C/C=C/C=C/[C@H]1CO1, C9H12O3S

Rotational constants (GHz): 3.288, 0.155, 0.155

25
CS(=O)(=O)/C=C/C=C/C=C/[C@H]1CO1 C9H12O3S
C 3.566 3.850 -0.654
S 3.687 2.344 0.263
O 3.216 2.602 1.592
O 5.000 1.812 0.047
C 2.547 1.283 -0.533
C 1.444 0.874 0.109
C 0.490 -0.061 -0.440
C -0.604 -0.457 0.242
C -1.577 -1.392 -0.273
C -2.655 -1.788 0.421
C -3.637 -2.749 -0.097
C -4.406 -3.607 0.812
O -5.010 -2.464 0.214
H 4.306 4.520 -0.222
H 3.802 3.652 -1.696
H 2.566 4.257 -0.541
H 2.833 0.944 -1.520
H 1.265 1.258 1.108
H 0.676 -0.454 -1.433
H -0.776 -0.058 1.236
H -1.410 -1.787 -1.270
H -2.844 -1.394 1.413
H -3.478 -3.098 -1.111
H -4.233 -3.528 1.878
H -4.770 -4.561 0.454

### CS(=O)(=O)/C=C/C=C/C=C\[C@H]1CO1, C9H12O3S

Rotational constants (GHz): 2.223, 0.179, 0.174

25
CS(=O)(=O)/C=C/C=C/C=C\[C@H]1CO1 C9H12O3S
C -2.382 2.854 3.452
S -1.063 3.207 2.332
O -0.184 4.136 2.980
O -1.642 3.522 1.059
C -0.215 1.683 2.193
C -0.219 1.014 1.031
C 0.518 -0.206 0.800
C 0.519 -0.830 -0.395
C 1.254 -2.051 -0.646
C 1.333 -2.697 -1.822
C 0.696 -2.286 -3.082
C 1.337 -2.594 -4.365
O 0.232 -3.366 -3.909
H -1.967 2.518 4.398
H -3.034 2.105 3.012
H -2.914 3.794 3.588
H 0.348 1.378 3.065
H -0.797 1.425 0.211
H 1.092 -0.618 1.622
H -0.056 -0.392 -1.202
H 1.787 -2.468 0.201
H 1.910 -3.612 -1.884
H 0.020 -1.442 -3.057
H 2.289 -3.111 -4.363
H 1.137 -1.962 -5.220

### CS(=O)(=O)/C=C/C=C\C=C\[C@H]1CO1, C9H12O3S

Rotational constants (GHz): 1.800, 0.199, 0.189

25
CS(=O)(=O)/C=C/C=C\C=C\[C@H]1CO1 C9H12O3S
C -4.001 -0.452 2.725
S -3.647 -0.029 1.048
O -3.214 -1.219 0.374
O -4.761 0.722 0.548
C -2.285 1.062 1.176
C -1.099 0.722 0.653
C 0.044 1.607 0.647
C 1.237 1.326 0.077
C 1.589 0.107 -0.619
C 2.788 -0.070 -1.194
C 3.159 -1.286 -1.928
C 4.105 -1.232 -3.046
O 4.520 -1.718 -1.773
H -3.146 -0.965 3.153
H -4.867 -1.110 2.689
H -4.241 0.454 3.275
H -2.495 2.023 1.627
H -1.020 -0.260 0.204
H -0.083 2.569 1.128
H 2.014 2.079 0.132
H 0.856 -0.688 -0.688
H 3.545 0.705 -1.135
H 2.435 -2.093 -1.915
H 4.042 -1.979 -3.827
H 4.527 -0.276 -3.330

### O=[N+]([O-])[C@]12NCCCC[C@H]1CN[C@H](B(O)O)S2, C8H16BN3O4S

Rotational constants (GHz): 0.693, 0.315, 0.271

33
O=[N+]([O-])[C@]12NCCCC[C@H]1CN[C@H](B(O)O)S2 C8H16BN3O4S
O -0.753 3.303 0.606
N -1.118 2.364 -0.080
O -1.940 2.423 -0.977
C -0.470 0.952 0.266
N 0.753 1.116 0.942
C 1.882 1.754 0.253
C 2.652 0.779 -0.624
C 2.005 0.471 -1.984
C 0.507 0.759 -2.096
C -0.409 0.144 -1.029
C -0.044 -1.319 -0.750
N -0.969 -2.037 0.112
C -1.089 -1.466 1.430
B -2.106 -2.324 2.302
O -3.455 -2.237 2.132
O -1.602 -3.194 3.208
S -1.708 0.277 1.426
H 0.580 1.557 1.834
H 1.569 2.637 -0.315
H 2.540 2.111 1.043
H 3.650 1.187 -0.793
H 2.787 -0.136 -0.046
H 2.496 1.062 -2.758
H 2.197 -0.571 -2.241
H 0.340 1.837 -2.131
H 0.168 0.385 -3.064
H -1.425 0.164 -1.425
H 0.941 -1.377 -0.287
H 0.011 -1.845 -1.704
H -1.877 -2.109 -0.331
H -0.101 -1.448 1.886
H -3.719 -1.529 1.538
H -2.291 -3.689 3.656